# Computed conformers (gas phase, atoms numbered as in the SMILES, hydrogens last, ±0.4 kJ/mol)

## COC(=O)CC(=O)/C=C(\O)B(O)O

conformer: shape | ΔE (kJ/mol)
- 1: C1-O2-C3-O4 0°; O2-C3-C5-C6 89°; C3-C5-C6-O7 -128°; C5-C6-C8-C9 179°; C8-C9-O10-H20 0°; hydrogen bond O10-H···O7 1.69 Å | 0.00
- 2: C1-O2-C3-O4 -1°; O2-C3-C5-C6 -85°; C3-C5-C6-O7 124°; C5-C6-C8-C9 179°; C8-C9-O10-H20 0°; hydrogen bond O10-H···O7 1.69 Å | 0.03
- 3: C1-O2-C3-O4 2°; O2-C3-C5-C6 47°; C3-C5-C6-O7 63°; C5-C6-C8-C9 -179°; C8-C9-O10-H20 0°; hydrogen bond O10-H···O7 1.68 Å | 3.09
- 4: C1-O2-C3-O4 -1°; O2-C3-C5-C6 -97°; C3-C5-C6-O7 132°; C5-C6-C8-C9 -180°; C8-C9-O10-H20 0°; hydrogen bond O10-H···O7 1.71 Å | 16.74

## COC(=O)CC(=O)/C=C(/O)C1CC1

- 1: C1-O2-C3-O4 -1°; O2-C3-C5-C6 174°; C3-C5-C6-O7 109°; C5-C6-C8-C9 179°; C8-C9-O10-H20 178° | 0.00
- 2: C1-O2-C3-O4 1°; O2-C3-C5-C6 65°; C3-C5-C6-O7 -128°; C5-C6-C8-C9 -164°; C8-C9-O10-H20 -176° | 0.59
- 3: C1-O2-C3-O4 -1°; O2-C3-C5-C6 175°; C3-C5-C6-O7 100°; C5-C6-C8-C9 156°; C8-C9-O10-H20 174° | 0.73
- 4: C1-O2-C3-O4 -1°; O2-C3-C5-C6 169°; C3-C5-C6-O7 105°; C5-C6-C8-C9 155°; C8-C9-O10-H20 173° | 0.74

## COC(=O)CC(=O)/C=C(\O)C1CC1

- 1: C1-O2-C3-O4 -1°; O2-C3-C5-C6 -94°; C3-C5-C6-O7 134°; C5-C6-C8-C9 -180°; C8-C9-O10-H20 0°; hydrogen bond O10-H···O7 1.63 Å | 0.00
- 2: C1-O2-C3-O4 -1°; O2-C3-C5-C6 -97°; C3-C5-C6-O7 131°; C5-C6-C8-C9 -179°; C8-C9-O10-H20 0°; hydrogen bond O10-H···O7 1.63 Å | 0.04
- 3: C1-O2-C3-O4 -1°; O2-C3-C5-C6 -94°; C3-C5-C6-O7 131°; C5-C6-C8-C9 180°; C8-C9-O10-H20 0°; hydrogen bond O10-H···O7 1.63 Å | 0.08
- 4: C1-O2-C3-O4 -4°; O2-C3-C5-C6 -80°; C3-C5-C6-O7 -6°; C5-C6-C8-C9 179°; C8-C9-O10-H20 0°; hydrogen bond O10-H···O7 1.64 Å | 3.40

## COC(=O)CC(=O)/C=C(\O)C1CCC1

- 1: C1-O2-C3-O4 -4°; O2-C3-C5-C6 -83°; C3-C5-C6-O7 1°; C5-C6-C8-C9 -180°; C8-C9-O10-H21 0°; hydrogen bond O10-H···O7 1.66 Å | 0.00
- 2: C1-O2-C3-O4 -4°; O2-C3-C5-C6 -81°; C3-C5-C6-O7 -4°; C5-C6-C8-C9 -180°; C8-C9-O10-H21 0°; hydrogen bond O10-H···O7 1.67 Å | 2.55
- 3: C1-O2-C3-O4 4°; O2-C3-C5-C6 84°; C3-C5-C6-O7 -1°; C5-C6-C8-C9 -178°; C8-C9-O10-H21 0°; hydrogen bond O10-H···O7 1.67 Å | 2.56
- 4: C1-O2-C3-O4 1°; O2-C3-C5-C6 97°; C3-C5-C6-O7 141°; C5-C6-C8-C9 -179°; C8-C9-O10-H21 0°; hydrogen bond O10-H···O7 1.66 Å | 3.76
- 5: C1-O2-C3-O4 -1°; O2-C3-C5-C6 -169°; C3-C5-C6-O7 100°; C5-C6-C8-C9 179°; C8-C9-O10-H21 -1°; hydrogen bond O10-H···O7 1.66 Å | 4.76

## COC(=O)CC(=O)/C=C(\O)C=O

- 1: C1-O2-C3-O4 4°; O2-C3-C5-C6 81°; C3-C5-C6-O7 5°; C5-C6-C8-C9 -179°; C8-C9-O10-H19 0°; hydrogen bond O10-H···O7 1.71 Å | 0.00
- 2: C1-O2-C3-O4 1°; O2-C3-C5-C6 78°; C3-C5-C6-O7 -129°; C5-C6-C8-C9 -179°; C8-C9-O10-H19 0°; hydrogen bond O10-H···O7 1.70 Å | 0.36
- 3: C1-O2-C3-O4 0°; O2-C3-C5-C6 177°; C3-C5-C6-O7 -112°; C5-C6-C8-C9 180°; C8-C9-O10-H19 0°; hydrogen bond O10-H···O7 1.70 Å | 0.74
- 4: C1-O2-C3-O4 1°; O2-C3-C5-C6 12°; C3-C5-C6-O7 97°; C5-C6-C8-C9 -179°; C8-C9-O10-H19 0°; hydrogen bond O10-H···O7 1.70 Å | 2.82

## COC(=O)CC(=O)/C=C(/O)CN

- 1: C1-O2-C3-O4 4°; O2-C3-C5-C6 85°; C3-C5-C6-O7 -1°; C5-C6-C8-C9 -178°; C8-C9-O10-H19 -179°; hydrogen bond O10-H···N12 1.82 Å | 0.00
- 2: C1-O2-C3-O4 -1°; O2-C3-C5-C6 -76°; C3-C5-C6-O7 130°; C5-C6-C8-C9 177°; C8-C9-O10-H19 179°; hydrogen bond O10-H···N12 1.83 Å | 0.81
- 3: C1-O2-C3-O4 -1°; O2-C3-C5-C6 -76°; C3-C5-C6-O7 130°; C5-C6-C8-C9 179°; C8-C9-O10-H19 180°; hydrogen bond O10-H···N12 1.83 Å | 0.82
- 4: C1-O2-C3-O4 1°; O2-C3-C5-C6 -178°; C3-C5-C6-O7 -102°; C5-C6-C8-C9 -173°; C8-C9-O10-H19 -178°; hydrogen bond O10-H···N12 1.84 Å | 3.52